# Conformers, computed (isolated molecules, atoms numbered as in the SMILES, hydrogens last, ±0.4 kJ/mol)

## CC(=O)Nc1cncc(C(N)=O)c1

conformer: shape, ΔE (kJ/mol)
1: C1-C2-N4-C5 -175°; C2-N4-C5-C6 169°; C8-C9-C10-N11 -165°; C9-C10-N11-H20 15°, 0.00
2: C1-C2-N4-C5 -177°; C2-N4-C5-C6 -4°; C8-C9-C10-N11 15°; C9-C10-N11-H20 18°, 2.42
3: C1-C2-N4-C5 176°; C2-N4-C5-C6 -170°; C8-C9-C10-N11 24°; C9-C10-N11-H20 21°, 4.54
4: C1-C2-N4-C5 -177°; C2-N4-C5-C6 -4°; C8-C9-C10-N11 157°; C9-C10-N11-H20 -26°, 11.21
5: C1-C2-N4-C5 3°; C2-N4-C5-C6 140°; C8-C9-C10-N11 18°; C9-C10-N11-H20 174°, 12.29

## CC(=O)Nc1cncc(C=O)c1

1: C1-C2-N4-C5 -178°; C2-N4-C5-C6 179°; C8-C9-C10-O11 0°, 0.00
2: C1-C2-N4-C5 178°; C2-N4-C5-C6 0°; C8-C9-C10-O11 -180°, 1.13
3: C1-C2-N4-C5 -177°; C2-N4-C5-C6 -2°; C8-C9-C10-O11 0°, 7.51
4: C1-C2-N4-C5 1°; C2-N4-C5-C6 179°; C8-C9-C10-O11 -180°, 14.07
5: C1-C2-N4-C5 0°; C2-N4-C5-C6 0°; C8-C9-C10-O11 -180°, 18.68

## CC(=O)Nc1cncc(CO)c1

1: C1-C2-N4-C5 -177°; C2-N4-C5-C6 176°; C8-C9-C10-O11 -76°; C9-C10-O11-H21 -57°, 0.00
2: C1-C2-N4-C5 176°; C2-N4-C5-C6 -178°; C8-C9-C10-O11 -1°; C9-C10-O11-H21 -180°, 2.40
3: C1-C2-N4-C5 -177°; C2-N4-C5-C6 -4°; C8-C9-C10-O11 131°; C9-C10-O11-H21 -60°, 3.02
4: C1-C2-N4-C5 177°; C2-N4-C5-C6 2°; C8-C9-C10-O11 172°; C9-C10-O11-H21 177°, 5.08
5: C1-C2-N4-C5 177°; C2-N4-C5-C6 3°; C8-C9-C10-O11 40°; C9-C10-O11-H21 -171°, 11.23

## CC(=O)Nc1cncc(Cc2ccccc2)c1

1: C1-C2-N4-C5 178°; C2-N4-C5-C6 178°; C8-C9-C10-C11 114°; C9-C10-C11-C12 -82°, 0.00
2: C1-C2-N4-C5 177°; C2-N4-C5-C6 -174°; C8-C9-C10-C11 -117°; C9-C10-C11-C12 57°, 0.45
3: C1-C2-N4-C5 177°; C2-N4-C5-C6 -178°; C8-C9-C10-C11 -94°; C9-C10-C11-C12 -88°, 0.64
4: C1-C2-N4-C5 -177°; C2-N4-C5-C6 175°; C8-C9-C10-C11 -80°; C9-C10-C11-C12 -76°, 0.96
5: C1-C2-N4-C5 177°; C2-N4-C5-C6 -180°; C8-C9-C10-C11 -85°; C9-C10-C11-C12 -80°, 0.98

## CC(=O)Oc1cncc(C#N)c1

1: C1-C2-O4-C5 -179°; C2-O4-C5-C6 130°, 0.00
2: C1-C2-O4-C5 179°; C2-O4-C5-C6 59°, 1.08
3: C1-C2-O4-C5 -3°; C2-O4-C5-C6 -86°, 22.36

## CC(=O)Oc1cncc(C(=O)O)c1

1: C1-C2-O4-C5 -178°; C2-O4-C5-C6 -61°; C8-C9-C10-O11 -179°; C9-C10-O12-H19 180°, 0.00
2: C1-C2-O4-C5 -179°; C2-O4-C5-C6 -61°; C8-C9-C10-O11 0°; C9-C10-O12-H19 -180°, 1.47
3: C1-C2-O4-C5 179°; C2-O4-C5-C6 -88°; C8-C9-C10-O11 1°; C9-C10-O12-H19 -180°, 1.89
4: C1-C2-O4-C5 3°; C2-O4-C5-C6 89°; C8-C9-C10-O11 -180°; C9-C10-O12-H19 180°, 19.64
5: C1-C2-O4-C5 1°; C2-O4-C5-C6 89°; C8-C9-C10-O11 0°; C9-C10-O12-H19 -179°, 20.69